Enthalpies of isomers, calculated (isolated molecules, 298.15 K, ±0.01 eV)

C12H16O:

{"isomer": "C=C/C=C(/C(=C)C)C(=O)C1CCC1", "relative_enthalpy_ev": 0.031}
{"isomer": "C=C/C=C(\\C(=C)C)C(=O)C1CCC1", "relative_enthalpy_ev": 0.000}

C13H22:

{"isomer": "CC(C)(C)/C(=C\\C1CCC1)C1CC1", "relative_enthalpy_ev": 0.067}
{"isomer": "CC(C)(C)/C(=C/C1CCC1)C1CC1", "relative_enthalpy_ev": 0.000}

C15H16N4O3:

{"isomer": "C[C@H](c1cncc(C(=O)O)c1)c1c(/C=N\\O)cncc1CN", "relative_enthalpy_ev": 0.000}
{"isomer": "C[C@H](c1cncc(C(=O)O)c1)c1c(/C=N/O)cncc1CN", "relative_enthalpy_ev": 0.018}